Calculated positions (Å) and forces (eV/Å, ±0.009), a distorted molecule. Atoms in the order of the SMILES, hydrogens last

# C#C[C@H]1C[C@@H]1/C=C/C(N)=O

Energy above the relaxed shape: 3.949 eV

atom x y z Fx Fy Fz
C1 1.790 -1.373 3.871 -3.122 4.139 -7.339
C2 1.291 -0.760 2.824 4.101 -1.895 3.690
C3 1.149 -0.106 1.439 -0.389 -4.488 5.062
C4 1.724 -0.560 0.213 1.031 -9.331 5.412
C5 0.310 -1.056 0.664 -0.422 4.522 -5.114
C6 -0.713 -0.326 -0.190 -5.030 -1.372 1.859
C7 -0.774 0.344 -1.354 3.771 -2.306 2.813
C8 -2.006 0.920 -1.827 5.939 1.066 -2.230
N9 -1.672 1.593 -2.958 -8.565 2.529 -1.022
O10 -2.978 0.948 -1.206 -5.323 0.043 1.854
H11 1.874 -1.705 4.831 0.201 -0.871 1.883
H12 0.799 0.821 1.514 -1.321 3.673 0.166
H13 1.956 0.091 -0.445 1.215 3.895 -4.763
H14 2.388 -1.541 0.418 -0.781 2.850 -0.980
H15 0.123 -2.064 0.867 0.068 -1.056 0.631
H16 -1.849 -0.393 0.224 2.579 -0.092 -0.524
H17 0.249 0.467 -1.711 -0.519 0.466 -1.261
H18 -0.801 1.679 -3.314 2.825 0.205 -1.182
H19 -2.582 2.190 -3.359 3.742 -1.977 1.045